Computed conformers (gas phase, atoms numbered as in the SMILES, hydrogens last, machine-learned potential, ±0.4 kJ/mol)

**CC(=O)Nc1cnccc1COCc1cnon1**

conformer: shape | ΔE (kJ/mol)
1: C1-C2-N4-C5 -178°; C2-N4-C5-C6 -26°; C9-C10-C11-O12 -127°; C10-C11-O12-C13 88°; C11-O12-C13-C14 -62°; hydrogen bond N4-H···O12 2.03 Å | 0.00
2: C1-C2-N4-C5 -176°; C2-N4-C5-C6 -25°; C9-C10-C11-O12 -110°; C10-C11-O12-C13 -179°; C11-O12-C13-C14 80°; hydrogen bond N4-H···N18 2.25 Å | 0.79
3: C1-C2-N4-C5 -177°; C2-N4-C5-C6 -20°; C9-C10-C11-O12 -129°; C10-C11-O12-C13 70°; C11-O12-C13-C14 -160°; hydrogen bond N4-H···O12 2.01 Å | 1.21
4: C1-C2-N4-C5 172°; C2-N4-C5-C6 -9°; C9-C10-C11-O12 -131°; C10-C11-O12-C13 61°; C11-O12-C13-C14 -179°; hydrogen bond N4-H···O12 2.00 Å | 1.76
5: C1-C2-N4-C5 172°; C2-N4-C5-C6 -125°; C9-C10-C11-O12 -45°; C10-C11-O12-C13 -93°; C11-O12-C13-C14 59° | 1.97

**C[S@](=O)c1ccc(C(=O)O)cc1**

1: C1-S2-C4-C5 106°; C6-C7-C8-O9 180°; C7-C8-O10-H18 180° | 0.00
2: C1-S2-C4-C5 108°; C6-C7-C8-O9 -157°; C7-C8-O10-H18 8° | 25.86
3: C1-S2-C4-C5 -76°; C6-C7-C8-O9 -19°; C7-C8-O10-H18 -7° | 26.16

**CP(C)(=O)c1ccc(C(=O)O)cc1**

1: C1-P2-C5-C6 -125°; C7-C8-C9-O10 -180°; C8-C9-O11-H22 180° | 0.00
2: C1-P2-C5-C6 -124°; C7-C8-C9-O10 -159°; C8-C9-O11-H22 7° | 25.07
3: C1-P2-C5-C6 -124°; C7-C8-C9-O10 22°; C8-C9-O11-H22 8° | 27.53

**CN(CB(O)O)[C@H]1S[C@H](CO)CC[C@H]1F**

1: C1-N2-C3-B4 -168°; N2-C3-B4-O5 5°; C3-B4-O5-H21 178°; C3-B4-O6-H22 3°; C1-N2-C7-S8 -56°; N2 on C7 equatorial; C10 on C9 axial; F15 on C14 axial | 0.00
2: C1-N2-C3-B4 77°; N2-C3-B4-O5 20°; C3-B4-O5-H21 -2°; C3-B4-O6-H22 3°; C1-N2-C7-S8 -174°; N2 on C7 axial; C10 on C9 equatorial; F15 on C14 equatorial; hydrogen bond O5-H···N2 2.25 Å | 0.28
3: C1-N2-C3-B4 -79°; N2-C3-B4-O5 164°; C3-B4-O5-H21 -4°; C3-B4-O6-H22 2°; C1-N2-C7-S8 -58°; N2 on C7 equatorial; C10 on C9 axial; F15 on C14 axial; hydrogen bond O6-H···N2 2.23 Å | 11.54
4: C1-N2-C3-B4 -78°; N2-C3-B4-O5 163°; C3-B4-O5-H21 -4°; C3-B4-O6-H22 2°; C1-N2-C7-S8 -65°; hydrogen bond O6-H···N2 2.24 Å | 21.30